Isomers of C9H11NS, computed (gas phase, 298.15 K, ±0.009 eV):

| isomer | ΔH relative to the lowest isomer listed (eV) |
| --- | --- |
| Nc1cccc(/C=C\CS)c1 | 0.084 |
| Nc1cccc(/C=C/CS)c1 | 0.000 |